Reaction enthalpies from bond strengths, computed (gas phase, 298.15 K, bond dissociation enthalpies in kJ/mol, machine-learned potential, ±2 kJ/mol)

N#CC1CC(Cl)OC1=O + [H][H] (hydrogen) → O=C1CCC(Cl)O1 + C#N (hydrogen cyanide): ΔH -36 kJ/mol
  broken: C-C in N#CC1CC(Cl)OC1=O 459, H-H in [H][H] (hydrogen) 435
  formed: C-H in O=C1CCC(Cl)O1 402, C-H in C#N (hydrogen cyanide) 528

COC(=O)c1cc2cccc(S)c2[nH]1 + N (ammonia) → NS + COC(=O)c1cc2ccccc2[nH]1: ΔH 71 kJ/mol
  broken: S-C in COC(=O)c1cc2cccc(S)c2[nH]1 377, N-H in N (ammonia) 449
  formed: S-N in NS 279, C-H in COC(=O)c1cc2ccccc2[nH]1 476

COCC=CCN + C (methane) → CCC=CCOC + N (ammonia): ΔH -29 kJ/mol
  broken: C-N in COCC=CCN 297, C-H in C (methane) 438
  formed: C-C in CCC=CCOC 315, N-H in N (ammonia) 449